## Calculated conformers of NC/N=C/C=C/[C@@H]1CO1 (isolated molecules, atoms numbered as in the SMILES, hydrogens last, ±0.4 kJ/mol)

conformer	shape	relative energy (kJ/mol)
1	H10-N1-C2-N3 56°; N1-C2-N3-C4 124°; N3-C4-C5-C6 -179°; C5-C6-C7-C8 -149°	0.00
2	H10-N1-C2-N3 60°; N1-C2-N3-C4 -124°; N3-C4-C5-C6 179°; C5-C6-C7-C8 66°	3.12
3	H10-N1-C2-N3 58°; N1-C2-N3-C4 122°; N3-C4-C5-C6 3°; C5-C6-C7-C8 69°	11.61
4	H10-N1-C2-N3 -171°; N1-C2-N3-C4 -121°; N3-C4-C5-C6 180°; C5-C6-C7-C8 67°	13.59